Effects of one substituent (computed, isolated molecules, 298.15 K, ±2 kJ/mol):

Bond dissociation enthalpy

substituent: molecule, product, bond dissociation enthalpy (kJ/mol)
trifluoromethyl: C=Cc1cccc(NCC(F)(F)F)c1, C=Cc1cccc([N]CC(F)(F)F)c1 + [H], 366.8
isopropyl: C=Cc1cccc(NCC(C)C)c1, C=Cc1cccc([N]CC(C)C)c1 + [H], 369.0
mercapto: C=Cc1cccc(NCS)c1, C=Cc1cccc([N]CS)c1 + [H], 377.7
bromo: C=Cc1cccc(NCBr)c1, C=Cc1cccc([N]CBr)c1 + [H], 384.6
nitro: C=Cc1cccc(NC[N+](=O)[O-])c1, C=Cc1cccc([N]C[N+](=O)[O-])c1 + [H], 391.7

dimethylamino: CN(C)CCCP(C)(C)=O, [CH2]N(C)C + [CH2]CP(C)(C)=O, 338.4
methylthio: CSCCCP(C)(C)=O, [CH2]SC + [CH2]CP(C)(C)=O, 341.5
H: CCCP(C)(C)=O, [CH3] + [CH2]CP(C)(C)=O, 370.9
acetoxy: CC(=O)OCCCP(C)(C)=O, [CH2]OC(C)=O + [CH2]CP(C)(C)=O, 373.1
nitro: CP(C)(=O)CCC[N+](=O)[O-], [CH2]CP(C)(C)=O + [CH2][N+](=O)[O-], 378.9

Loss of carbon dioxide

substituent: molecule, product, reaction enthalpy (kJ/mol)
cyano: C=CNC(C#N)C(=O)O, C=CNCC#N + O=C=O, -43.0
4-nitrophenyl: C=CNC(C(=O)O)c1ccc([N+](=O)[O-])cc1, C=CNCc1ccc([N+](=O)[O-])cc1 + O=C=O, -25.5
4-(trifluoromethyl)phenyl: C=CNC(C(=O)O)c1ccc(C(F)(F)F)cc1, C=CNCc1ccc(C(F)(F)F)cc1 + O=C=O, -24.5
H: C=CNCC(=O)O, C=CNC + O=C=O, -24.0
hydroxy: C=CNC(O)C(=O)O, C=CNCO + O=C=O, -23.8